# Geometry and vibrations (computed, isolated molecules, Å, at the energy minimum)

## CC(=O)C(=O)c1ccc(CNc2cscn2)o1, C11H10N2O3S

27
CC(=O)C(=O)c1ccc(CNc2cscn2)o1
C -1.111 -0.961 0.154
C -0.428 0.900 1.080
H 4.490 1.937 1.743
C 2.622 2.349 -1.144
C -1.824 -1.689 -0.884
C 3.774 2.099 0.954
H 0.675 0.010 2.728
H 0.067 2.774 -0.881
S 4.235 2.006 -0.689
H -0.201 -2.329 1.578
H -2.273 -3.604 -2.879
O -1.229 -3.831 0.023
N 2.519 2.376 1.170
N 0.518 2.906 0.011
C -1.840 -3.226 -0.828
C -2.653 -3.889 -1.899
H -2.607 -4.964 -1.766
O -1.141 0.400 0.043
H -3.682 -3.537 -1.852
C 1.858 2.529 -0.022
C 0.061 -0.110 1.854
H 2.322 2.409 -2.176
O -2.406 -1.133 -1.797
C -0.385 -1.321 1.258
H 0.187 2.669 2.049
H -1.264 2.850 1.057
C -0.283 2.381 1.113

Frequencies (harmonic, cm-1): 13, 22, 32, 41, 56, 105, 125, 129, 165, 192, 254, 266, 317, 358, 377, 406, 432, 476, 504, 561, 594, 618, 621, 646, 659, 675, 718, 730, 735, 780, 822, 827, 866, 881, 896, 911, 941, 961, 988, 996, 1036, 1039, 1063, 1097, 1186, 1211, 1222, 1243, 1275, 1290, 1347, 1365, 1384, 1401, 1424, 1457, 1465, 1471, 1477, 1481, 1554, 1602, 1624, 1706, 1772, 3059, 3082, 3131, 3152, 3174, 3234, 3260, 3267, 3294, 3583
Zero-point energy: 124.5 kcal/mol
Entropy at 298.15 K (vibrations below 60 cm^-1 counted as 60): 537.2 J/(mol K)
Rotational constants (GHz): 0.844, 0.198, 0.190

## CC(=O)[C@](Br)(C=O)[P@](COC(F)(F)F)C1CCC1, C10H13BrF3O3P

31
CC(=O)[C@](Br)(C=O)[P@](COC(F)(F)F)C1CCC1
F -4.200 1.257 2.403
O 1.359 2.429 -0.058
C -3.061 1.780 1.990
C -0.040 -1.256 2.017
H 0.612 -2.629 -0.177
H 0.758 -3.365 2.200
H 2.057 2.399 -1.948
H 2.255 -1.993 0.055
C 0.722 -1.107 -3.371
H 1.923 -2.070 2.534
C 1.049 -2.349 1.949
F -3.302 3.010 1.524
C 1.245 -2.006 0.456
Br -0.679 1.777 -3.001
H -0.286 -1.385 -3.069
H 0.652 -0.613 -4.340
H 1.358 -1.983 -3.461
H -1.521 2.282 -0.197
C -1.309 1.450 0.474
H -0.623 1.771 1.252
P -0.650 -0.002 -0.467
C 0.469 0.880 -1.684
O 2.509 -0.202 -2.069
H -0.089 -0.623 2.900
O -2.540 0.972 1.059
H -1.030 -1.667 1.818
C 1.339 -0.163 -2.383
H 1.322 0.121 0.991
F -2.258 1.925 3.052
C 0.580 -0.634 0.733
C 1.380 1.996 -1.180

Frequencies (harmonic, cm-1): 14, 24, 34, 51, 63, 73, 81, 98, 102, 123, 134, 143, 152, 181, 185, 208, 246, 252, 288, 304, 357, 377, 392, 440, 453, 544, 561, 581, 609, 625, 643, 670, 719, 755, 783, 786, 867, 872, 884, 893, 930, 943, 958, 993, 1016, 1028, 1035, 1042, 1070, 1099, 1114, 1192, 1210, 1231, 1240, 1250, 1260, 1266, 1268, 1270, 1286, 1294, 1306, 1362, 1398, 1407, 1470, 1480, 1484, 1486, 1491, 1516, 1748, 1776, 2985, 3050, 3051, 3057, 3072, 3073, 3088, 3121, 3127, 3129, 3139, 3150, 3165
Zero-point energy: 141.1 kcal/mol
Entropy at 298.15 K (vibrations below 60 cm^-1 counted as 60): 628.7 J/(mol K)
Rotational constants (GHz): 0.377, 0.224, 0.165